**Calculated conformers (gas phase, atoms numbered as in the SMILES, hydrogens last, ±0.1 kcal/mol)**

CSc1cccc2cc(Cc3ccccc3)[nH]c12:

| conformer | shape | energy above the lowest (kcal/mol) |
| --- | --- | --- |
| 1 | C1-S2-C3-C4 -100°; C8-C9-C10-C11 133°; C9-C10-C11-C12 109° | 0.00 |
| 2 | C1-S2-C3-C4 -101°; C8-C9-C10-C11 129°; C9-C10-C11-C12 -58° | 0.00 |
| 3 | C1-S2-C3-C4 101°; C8-C9-C10-C11 -127°; C9-C10-C11-C12 49° | 0.01 |
| 4 | C1-S2-C3-C4 -98°; C8-C9-C10-C11 -131°; C9-C10-C11-C12 -121° | 0.16 |
| 5 | C1-S2-C3-C4 -94°; C8-C9-C10-C11 -136°; C9-C10-C11-C12 69° | 0.20 |

CSc1cccc2cc(OC(C)=O)[nH]c12:

| conformer | shape | energy above the lowest (kcal/mol) |
| --- | --- | --- |
| 1 | C1-S2-C3-C4 -102°; C8-C9-O10-C11 179°; C9-O10-C11-C12 180°; hydrogen bond N14-H···O13 2.06 Å | 0.00 |
| 2 | C1-S2-C3-C4 -93°; C8-C9-O10-C11 -1°; C9-O10-C11-C12 -179° | 0.75 |

Cc1cc2cccc(C(N)=O)c2[nH]1:

| conformer | shape | energy above the lowest (kcal/mol) |
| --- | --- | --- |
| 1 | C7-C8-C9-N10 -7°; C8-C9-N10-H21 -172°; hydrogen bond N13-H···O11 2.10 Å | 0.00 |
| 2 | C7-C8-C9-N10 -154°; C8-C9-N10-H21 169° | 4.71 |